Calculated heats of reaction (isolated molecules, 298.15 K, ±0.7 kcal/mol)

reaction	type	heat of reaction (kcal/mol)	Gibbs energy of reaction (kcal/mol)
CP(C)C(CC=O)CS(C)(=O)=O + C = CC(CC=O)P(C)C + CS(C)(=O)=O	exchange of groups with methane	3.8	0.7
CP(C)C(CC=O)CS(C)(=O)=O + ClCl = CP(C)C(CC=O)C(Cl)S(C)(=O)=O + Cl	chlorination of a saturated carbon	-24.0	-23.7